Computed conformers of NN[C@@H]1[C@H](Nc2conc2C(N)=O)CC[C@@H]1S(N)(=O)=O (isolated molecules, atoms numbered as in the SMILES, hydrogens last, ±0.4 kJ/mol):

conformer: shape | energy above the lowest (kJ/mol)
1: H21-N1-N2-C3 -145°; N1-N2-C3-C4 58°; C3-C4-N5-C6 61°; C4-N5-C6-C7 43°; N9-C10-C11-N12 5°; hydrogen bond N1-H···O20 2.23 Å; hydrogen bond N5-H···O13 2.17 Å | 0.00
2: H21-N1-N2-C3 135°; N1-N2-C3-C4 -163°; C3-C4-N5-C6 177°; C4-N5-C6-C7 -20°; N9-C10-C11-N12 -6°; hydrogen bond N1-H···O19 2.21 Å; hydrogen bond N5-H···O13 2.22 Å | 3.35
3: H21-N1-N2-C3 -107°; N1-N2-C3-C4 -165°; C3-C4-N5-C6 65°; C4-N5-C6-C7 27°; N9-C10-C11-N12 6°; hydrogen bond N1-H···O19 2.19 Å; hydrogen bond N5-H···O13 2.17 Å | 4.31
4: H21-N1-N2-C3 177°; N1-N2-C3-C4 -163°; C3-C4-N5-C6 84°; C4-N5-C6-C7 -21°; N9-C10-C11-N12 -5°; hydrogen bond N5-H···O13 2.15 Å | 6.95
5: H21-N1-N2-C3 141°; N1-N2-C3-C4 -65°; C3-C4-N5-C6 154°; C4-N5-C6-C7 39°; N9-C10-C11-N12 14°; hydrogen bond N2-H···O19 2.19 Å; hydrogen bond N5-H···O13 2.22 Å | 15.41